## Reaction thermochemistry (computed, gas phase, 298.15 K, machine-learned potential, ±0.03 eV)

{"reaction": "CC#CCN(C)[N+](=O)[O-] + chlorine (ClCl) = CC#CCN(CCl)[N+](=O)[O-] + hydrogen chloride (Cl)", "heat_of_reaction_ev": -1.237}
{"reaction": "CC#CCN(C)[N+](=O)[O-] + methane (C) = C#CCN(C)[N+](=O)[O-] + ethane (CC)", "heat_of_reaction_ev": 0.335}
{"reaction": "CC#CCN(C)[N+](=O)[O-] + hydrogen ([H][H]) = CC=CCN(C)[N+](=O)[O-]", "heat_of_reaction_ev": -1.755}
{"reaction": "CC#CCN(C)[N+](=O)[O-] + chlorine (ClCl) = CC#CC(Cl)N(C)[N+](=O)[O-] + hydrogen chloride (Cl)", "heat_of_reaction_ev": -1.201}
{"reaction": "CC(=O)CCN(C)[N+](=O)[O-] + hydrogen ([H][H]) = CC(O)CCN(C)[N+](=O)[O-]", "heat_of_reaction_ev": -0.578}
{"reaction": "CC(=O)CCN(C)[N+](=O)[O-] + methylamine (CN) = CN=C(C)CCN(C)[N+](=O)[O-] + water (O)", "heat_of_reaction_ev": 0.047}
{"reaction": "CC(=O)CCN(C)[N+](=O)[O-] + chlorine (ClCl) = CC(=O)C(Cl)CN(C)[N+](=O)[O-] + hydrogen chloride (Cl)", "heat_of_reaction_ev": -1.172}
{"reaction": "CC(=O)CCN(C)[N+](=O)[O-] + chlorine (ClCl) = CN(CCC(=O)CCl)[N+](=O)[O-] + hydrogen chloride (Cl)", "heat_of_reaction_ev": -1.058}
{"reaction": "CC(=O)CN(C)[N+](=O)[O-] + methane (C) = ethane (CC) + CN(CC=O)[N+](=O)[O-]", "heat_of_reaction_ev": 0.483}
{"reaction": "CC(=O)CN(C)[N+](=O)[O-] + hydrogen cyanide (C#N) = CN(CC(C)(O)C#N)[N+](=O)[O-]", "heat_of_reaction_ev": -0.417}
{"reaction": "CC(=O)CN(C)[N+](=O)[O-] + chlorine (ClCl) = CC(=O)C(Cl)N(C)[N+](=O)[O-] + hydrogen chloride (Cl)", "heat_of_reaction_ev": -1.113}
{"reaction": "CC(=O)CN(C)[N+](=O)[O-] + hydrogen ([H][H]) = CC(O)CN(C)[N+](=O)[O-]", "heat_of_reaction_ev": -0.653}
{"reaction": "CC(=O)NCN(C)[N+](=O)[O-] + water (O) = acetic acid (CC(=O)O) + CN(CN)[N+](=O)[O-]", "heat_of_reaction_ev": 0.280}
{"reaction": "CC(=O)NCN(C)[N+](=O)[O-] + methane (C) = ethane (CC) + CN(CNC=O)[N+](=O)[O-]", "heat_of_reaction_ev": 0.406}
{"reaction": "CC(=O)NCN(C)[N+](=O)[O-] + chlorine (ClCl) = CC(=O)NC(Cl)N(C)[N+](=O)[O-] + hydrogen chloride (Cl)", "heat_of_reaction_ev": -1.147}
{"reaction": "CC(=O)NCN(C)[N+](=O)[O-] + chlorine (ClCl) = CC(=O)NCN(CCl)[N+](=O)[O-] + hydrogen chloride (Cl)", "heat_of_reaction_ev": -1.219}
{"reaction": "CC(C)CN(C)[N+](=O)[O-] + chlorine (ClCl) = CC(CCl)CN(C)[N+](=O)[O-] + hydrogen chloride (Cl)", "heat_of_reaction_ev": -1.288}
{"reaction": "CC(C)CN(C)[N+](=O)[O-] + methane (C) = isobutane (CC(C)C) + CN(C)[N+](=O)[O-]", "heat_of_reaction_ev": 0.193}
{"reaction": "CC(C)CN(C)[N+](=O)[O-] + chlorine (ClCl) = CC(C)C(Cl)N(C)[N+](=O)[O-] + hydrogen chloride (Cl)", "heat_of_reaction_ev": -1.336}
{"reaction": "CN(CBr)[N+](=O)[O-] + hydrogen chloride (Cl) = CN(CCl)[N+](=O)[O-] + hydrogen bromide (Br)", "heat_of_reaction_ev": 0.099}
{"reaction": "CN(CBr)[N+](=O)[O-] + chlorine (ClCl) = CN(C(Cl)Br)[N+](=O)[O-] + hydrogen chloride (Cl)", "heat_of_reaction_ev": -0.999}
{"reaction": "CN(CBr)[N+](=O)[O-] + chlorine (ClCl) = O=[N+]([O-])N(CCl)CBr + hydrogen chloride (Cl)", "heat_of_reaction_ev": -1.089}
{"reaction": "CN(CBr)[N+](=O)[O-] + ammonia (N) = CN(CN)[N+](=O)[O-] + hydrogen bromide (Br)", "heat_of_reaction_ev": 0.087}
{"reaction": "CN(CC(=O)O)[N+](=O)[O-] + chlorine (ClCl) = CN(C(Cl)C(=O)O)[N+](=O)[O-] + hydrogen chloride (Cl)", "heat_of_reaction_ev": -0.977}
{"reaction": "CN(CC(=O)O)[N+](=O)[O-] + methanol (CO) = COC(=O)CN(C)[N+](=O)[O-] + water (O)", "heat_of_reaction_ev": -0.235}
{"reaction": "CN(CC(=O)O)[N+](=O)[O-] + chlorine (ClCl) = O=C(O)CN(CCl)[N+](=O)[O-] + hydrogen chloride (Cl)", "heat_of_reaction_ev": -1.173}
{"reaction": "CN(CC(=O)O)[N+](=O)[O-] = CN(C)[N+](=O)[O-] + carbon dioxide (O=C=O)", "heat_of_reaction_ev": -0.314}
{"reaction": "CN(CC(F)(F)F)[N+](=O)[O-] + chlorine (ClCl) = O=[N+]([O-])N(CCl)CC(F)(F)F + hydrogen chloride (Cl)", "heat_of_reaction_ev": -1.240}
{"reaction": "CN(CC(F)(F)F)[N+](=O)[O-] + methane (C) = CCN(C)[N+](=O)[O-] + fluoroform (FC(F)F)", "heat_of_reaction_ev": 0.176}
{"reaction": "CN(CC(F)(F)F)[N+](=O)[O-] + methane (C) = CC(F)(F)F + CN(C)[N+](=O)[O-]", "heat_of_reaction_ev": -0.096}
{"reaction": "CN(CC(F)(F)F)[N+](=O)[O-] + chlorine (ClCl) = CN(C(Cl)C(F)(F)F)[N+](=O)[O-] + hydrogen chloride (Cl)", "heat_of_reaction_ev": -1.087}
{"reaction": "CN(CC1CC1)[N+](=O)[O-] + methane (C) = methylcyclopropane (CC1CC1) + CN(C)[N+](=O)[O-]", "heat_of_reaction_ev": 0.216}
{"reaction": "CN(CC1CC1)[N+](=O)[O-] + hydrogen ([H][H]) = CC(C)CN(C)[N+](=O)[O-]", "heat_of_reaction_ev": -1.630}
{"reaction": "CN(CC1CC1)[N+](=O)[O-] + hydrogen ([H][H]) = CCCCN(C)[N+](=O)[O-]", "heat_of_reaction_ev": -1.564}
{"reaction": "CN(CC1CC1)[N+](=O)[O-] + chlorine (ClCl) = CN(CC1(Cl)CC1)[N+](=O)[O-] + hydrogen chloride (Cl)", "heat_of_reaction_ev": -1.265}
{"reaction": "CN(CC1CCC1)[N+](=O)[O-] + chlorine (ClCl) = CN(CC1CCC1Cl)[N+](=O)[O-] + hydrogen chloride (Cl)", "heat_of_reaction_ev": -1.402}
{"reaction": "CN(CC1CCC1)[N+](=O)[O-] + hydrogen ([H][H]) = CCCCCN(C)[N+](=O)[O-]", "heat_of_reaction_ev": -1.462}
{"reaction": "CN(CC1CCC1)[N+](=O)[O-] + chlorine (ClCl) = CN(CC1(Cl)CCC1)[N+](=O)[O-] + hydrogen chloride (Cl)", "heat_of_reaction_ev": -1.443}
{"reaction": "CN(CC1CCC1)[N+](=O)[O-] + methane (C) = methylcyclobutane (CC1CCC1) + CN(C)[N+](=O)[O-]", "heat_of_reaction_ev": 0.207}
{"reaction": "CN(CC1CO1)[N+](=O)[O-] + chlorine (ClCl) = CN(C(Cl)C1CO1)[N+](=O)[O-] + hydrogen chloride (Cl)", "heat_of_reaction_ev": -1.271}
{"reaction": "CN(CC1CO1)[N+](=O)[O-] + chlorine (ClCl) = CN(CC1OC1Cl)[N+](=O)[O-] + hydrogen chloride (Cl)", "heat_of_reaction_ev": -1.319}
{"reaction": "CN(CC1CO1)[N+](=O)[O-] + water (O) = CN(CC(O)CO)[N+](=O)[O-]", "heat_of_reaction_ev": -1.082}
{"reaction": "CN(CC1CO1)[N+](=O)[O-] + methane (C) = methyloxirane (CC1CO1) + CN(C)[N+](=O)[O-]", "heat_of_reaction_ev": 0.138}
{"reaction": "CN(CC=O)[N+](=O)[O-] + methanol (CO) = COC(O)CN(C)[N+](=O)[O-]", "heat_of_reaction_ev": -0.600}
{"reaction": "CN(CC=O)[N+](=O)[O-] + hydroxylamine (NO) = CN(CC=NO)[N+](=O)[O-] + water (O)", "heat_of_reaction_ev": -0.540}
{"reaction": "CN(CC=O)[N+](=O)[O-] + chlorine (ClCl) = CN(C(Cl)C=O)[N+](=O)[O-] + hydrogen chloride (Cl)", "heat_of_reaction_ev": -1.174}
{"reaction": "CN(CC=O)[N+](=O)[O-] + hydrogen cyanide (C#N) = CN(CC(O)C#N)[N+](=O)[O-]", "heat_of_reaction_ev": -0.588}